# Computed reaction enthalpies from bond strengths (isolated molecules, 298.15 K, bond dissociation enthalpies in kcal/mol, from a machine-learned potential, ±0.5 kcal/mol)

OC1CCC(F)C1 + C → COC1CCC(F)C1 + [H][H]; broken O-H in OC1CCC(F)C1 105.2, C-H in C 104.7; formed O-C in COC1CCC(F)C1 83.5, H-H in [H][H] 104.1; ΔH 209.9 - 187.6 = 22.3 kcal/mol